**Computed conformers (isolated molecules, atoms numbered as in the SMILES, hydrogens last, machine-learned potential, ±0.1 kcal/mol)**

N#CC/N=C\C=C\N

conformer: shape | relative energy (kcal/mol)
- 1: C2-C3-N4-C5 68°; N4-C5-C6-C7 180°; C6-C7-N8-H14 -16° | 0.00
- 2: C2-C3-N4-C5 -68°; N4-C5-C6-C7 -179°; C6-C7-N8-H14 -12° | 0.23
- 3: C2-C3-N4-C5 178°; N4-C5-C6-C7 -180°; C6-C7-N8-H14 -163° | 1.14
- 4: C2-C3-N4-C5 -92°; N4-C5-C6-C7 34°; C6-C7-N8-H14 -14° | 3.86
- 5: C2-C3-N4-C5 -93°; N4-C5-C6-C7 36°; C6-C7-N8-H14 166° | 4.15

N[C@]1([N+](=O)[O-])C[C@@H]1Br

- 1: H9-N1-C2-N3 -63°; N1-C2-N3-O4 2° | 0.00
- 2: H9-N1-C2-N3 109°; N1-C2-N3-O4 -4° | 3.18

C[S@](=O)[N@]1C[C@H]1c1ccc(F)cc1

- 1: C1-S2-N4-C5 154°; C5-C6-C7-C8 47° | 0.00
- 2: C1-S2-N4-C5 -98°; C5-C6-C7-C8 -59° | 5.11

C[S@](=O)[N@]1C[C@@H]1c1ccc(F)cc1

- 1: C1-S2-N4-C5 145°; C5-C6-C7-C8 176° | 0.00
- 2: C1-S2-N4-C5 -93°; C5-C6-C7-C8 -141° | 0.79